## Bonds broken and formed (calculated, gas phase, 298.15 K, bond dissociation enthalpies in kcal/mol, ±0.5 kcal/mol)

CC(CCS)C(C)(C)C + chloromethane, CCl → ethane, CC + CC(CCS)C(C)(C)Cl
Broken: C-C in CC(CCS)C(C)(C)C 84.2, C-Cl in chloromethane, CCl 83.6
Formed: C-C in ethane, CC 90.0, C-Cl in CC(CCS)C(C)(C)Cl 83.1
ΔH = 167.8 - 173.1 = -5.3 kcal/mol